## Bond strengths (calculated, gas phase, 298.15 K, from a machine-learned potential, ±2 kJ/mol)

### CC(=O)Oc1cccnc1Cl

bond	radicals formed	bond dissociation enthalpy (kJ/mol)
C-O	C[C]=O + [O]c1cccnc1Cl	319.3
C-Cl	CC(=O)Oc1[c]nccc1 + [Cl]	388.9
C-C	[CH3] + O=[C]Oc1cccnc1Cl	399.2
C-H	[CH2]C(=O)Oc1cccnc1Cl + [H]	413.3
C-O	CC([O])=O + Clc1[c]cccn1	419.1
C-H	CC(=O)Oc1cc[c]nc1Cl + [H]	456.4
C-H	CC(=O)Oc1c[c]cnc1Cl + [H]	477.5
C-H	CC(=O)Oc1[c]ccnc1Cl + [H]	479.3

### C=CSC(C=C)c1ccc(N)cc1

bond	radicals formed	bond dissociation enthalpy (kJ/mol)
C-S	C=C[S] + C=C[CH]c1ccc(N)cc1	191.1
C-H	C=CS[C](C=C)c1ccc(N)cc1 + [H]	322.1
C-C	C=CS[CH]c1ccc(N)cc1 + [CH]=C	351.1
C-C	C=C[CH]SC=C + Nc1cc[c]cc1	357.1
C-S	[CH]=C + C=CC([S])c1ccc(N)cc1	357.7
N-H	C=CSC(C=C)c1ccc([NH])cc1 + [H]	379.9
C-H	C=[C]SC(C=C)c1ccc(N)cc1 + [H]	432.2
C-N	C=CSC(C=C)c1cc[c]cc1 + [NH2]	436.9
C-H	C=[C]C(SC=C)c1ccc(N)cc1 + [H]	449.1
C-H	[CH]=CSC(C=C)c1ccc(N)cc1 + [H]	463.5
C-H	[CH]=CC(SC=C)c1ccc(N)cc1 + [H]	467.3
C-H	C=CSC(C=C)c1[c]cc(N)cc1 + [H]	471.7
C-H	C=CSC(C=C)c1c[c]c(N)cc1 + [H]	473.8

### NC(=O)C(F)Cl

bond	radicals formed	bond dissociation enthalpy (kJ/mol)
C-Cl	NC(=O)[CH]F + [Cl]	321.1
C-C	N[C]=O + F[CH]Cl	352.1
C-H	NC(=O)[C](F)Cl + [H]	392.9
C-N	[NH2] + O=[C]C(F)Cl	428.4
C-F	NC(=O)[CH]Cl + [F]	431.5
N-H	[NH]C(=O)C(F)Cl + [H]	482.6